Relaxed molecules: computed positions (Å); atoms in the order of the SMILES, hydrogens last

C=C(N)/C=C\C(=O)OC

18
C=C(N)/C=C\C(=O)OC
C -1.989 2.383 -1.352
C -1.284 1.495 -0.615
N -1.214 1.544 0.763
C -0.651 0.397 -1.344
C 0.188 -0.596 -0.988
C 0.833 -0.875 0.307
O 0.936 -0.148 1.271
O 1.373 -2.105 0.282
C 2.057 -2.478 1.483
H -2.091 2.251 -2.417
H -2.478 3.230 -0.894
H -0.384 1.142 1.174
H -1.492 2.423 1.163
H -0.938 0.387 -2.387
H 0.458 -1.309 -1.753
H 2.856 -1.773 1.696
H 1.364 -2.496 2.320
H 2.455 -3.468 1.293

CC(=O)O[C@@H](C[S@](C)=O)C(F)(F)F

22
CC(=O)O[C@@H](C[S@](C)=O)C(F)(F)F
C 1.310 -1.259 2.590
C 1.383 -1.049 1.116
O 1.656 -1.870 0.285
O 1.060 0.243 0.804
C 0.878 0.512 -0.573
C -0.603 0.601 -0.896
S -1.410 -1.015 -0.708
C -3.031 -0.438 -1.217
O -1.504 -1.288 0.745
C 1.577 1.830 -0.854
F 2.872 1.760 -0.559
F 1.469 2.134 -2.154
F 1.053 2.839 -0.158
H 1.832 -2.173 2.852
H 1.723 -0.406 3.121
H 0.255 -1.350 2.843
H 1.373 -0.253 -1.172
H -1.101 1.292 -0.214
H -0.746 0.917 -1.930
H -3.004 -0.132 -2.261
H -3.332 0.384 -0.570
H -3.708 -1.279 -1.091